Electron affinities of radicals, computed (isolated molecules, 298.15 K, ±0.5 kcal/mol):

radical: anion; electron affinity (kcal/mol)
COCC=Cc1cccc([O])c1: COCC=Cc1cccc([O-])c1; 56.7
COCC=Cc1cccc([S])c1: COCC=Cc1cccc([S-])c1; 58.0